# Effects of one substituent (computed, gas phase, 298.15 K, from a machine-learned potential, ±2 kJ/mol)

## Bond dissociation enthalpy

substituent: molecule, product, bond dissociation enthalpy (kJ/mol)
ethyl: C=CC(N)C(=O)OCCC, C=CC(N)C(=O)O[CH]CC + [H], 411.7
aminomethyl: C=CC(N)C(=O)OCCN, C=CC(N)C(=O)O[CH]CN + [H], 413.9
vinyl: C=CCOC(=O)C(N)C=C, C=C[CH]OC(=O)C(N)C=C + [H], 349.3
carbamoyl: C=CC(N)C(=O)OCC(N)=O, C=CC(N)C(=O)O[CH]C(N)=O + [H], 392.7
formyl: C=CC(N)C(=O)OCC=O, C=CC(N)C(=O)O[CH]C=O + [H], 370.6
tert-butyl: C=CC(N)C(=O)OCC(C)(C)C, C=CC(N)C(=O)O[CH]C(C)(C)C + [H], 416.1
cyclopropyl: C=CC(N)C(=O)OCC1CC1, C=CC(N)C(=O)O[CH]C1CC1 + [H], 407.1
hydroxy: C=CC(N)C(=O)OCO, C=CC(N)C(=O)O[CH]O + [H], 413.6
dimethylamino: C=CC(N)C(=O)OCN(C)C, C=CC(N)C(=O)O[CH]N(C)C + [H], 402.3
methoxycarbonyl: C=CC(N)C(=O)OCC(=O)OC, C=CC(N)C(=O)O[CH]C(=O)OC + [H], 397.6
fluoro: C=CC(N)C(=O)OCF, C=CC(N)C(=O)O[CH]F + [H], 428.8
nitro: C=CC(N)C(=O)OC[N+](=O)[O-], C=CC(N)C(=O)O[CH][N+](=O)[O-] + [H], 418.0
acetamido: C=CC(N)C(=O)OCNC(C)=O, C=CC(N)C(=O)O[CH]NC(C)=O + [H], 414.3
acetoxy: C=CC(N)C(=O)OCOC(C)=O, C=CC(N)C(=O)O[CH]OC(C)=O + [H], 421.9
acetyl: C=CC(N)C(=O)OCC(C)=O, C=CC(N)C(=O)O[CH]C(C)=O + [H], 377.7
methylsulfonyl: C=CC(N)C(=O)OCS(C)(=O)=O, C=CC(N)C(=O)O[CH]S(C)(=O)=O + [H], 417.5
H: C=CC(N)C(=O)OC, [CH2]OC(=O)C(N)C=C + [H], 419.1
carboxy: C=CC(N)C(=O)OCC(=O)O, C=CC(N)C(=O)O[CH]C(=O)O + [H], 395.8
phenyl: C=CC(N)C(=O)OCc1ccccc1, C=CC(N)C(=O)O[CH]c1ccccc1 + [H], 362.6
bromo: C=CC(N)C(=O)OCBr, C=CC(N)C(=O)O[CH]Br + [H], 413.0

substituent: molecule, product, bond dissociation enthalpy (kJ/mol)
methoxymethyl: COCC(C=O)Cc1ccccc1, COCC([CH]c1ccccc1)C=O + [H], 373.9
4-fluorophenyl: O=CC(Cc1ccccc1)c1ccc(F)cc1, O=CC([CH]c1ccccc1)c1ccc(F)cc1 + [H], 374.5
2-thienyl: O=CC(Cc1ccccc1)c1cccs1, O=CC([CH]c1ccccc1)c1cccs1 + [H], 373.5
vinyl: C=CC(C=O)Cc1ccccc1, C=CC([CH]c1ccccc1)C=O + [H], 374.1
tert-butyl: CC(C)(C)C(C=O)Cc1ccccc1, CC(C)(C)C([CH]c1ccccc1)C=O + [H], 365.3
cyanomethyl: N#CCC(C=O)Cc1ccccc1, N#CCC([CH]c1ccccc1)C=O + [H], 376.2
H: O=CCCc1ccccc1, O=CC[CH]c1ccccc1 + [H], 370.0

## Proton affinity

substituent: molecule, product, proton affinity (kJ/mol)
methoxycarbonyl: COC(=O)CC(=O)OCOC(C)=O, COC(=O)CC(=[OH+])OCOC(C)=O, 881.5
methoxy: COCC(=O)OCOC(C)=O, COCC(=[OH+])OCOC(C)=O, 858.0
amino: CC(=O)OCOC(=O)CN, CC(=O)OCOC(=[OH+])CN, 853.2
chloro: CC(=O)OCOC(=O)CCl, CC(=O)OCOC(=[OH+])CCl, 833.8
nitrooxy: CC(=O)OCOC(=O)CO[N+](=O)[O-], CC(=O)OCOC(=[OH+])CO[N+](=O)[O-], 826.4
isopropenyl: C=C(C)CC(=O)OCOC(C)=O, C=C(C)CC(=[OH+])OCOC(C)=O, 864.5
benzyl: CC(=O)OCOC(=O)CCc1ccccc1, CC(=O)OCOC(=[OH+])CCc1ccccc1, 872.3
nitro: CC(=O)OCOC(=O)C[N+](=O)[O-], CC(=O)OCOC(=[OH+])C[N+](=O)[O-], 813.5
acetyl: CC(=O)CC(=O)OCOC(C)=O, CC(=O)CC(=[OH+])OCOC(C)=O, 879.7
phenyl: CC(=O)OCOC(=O)Cc1ccccc1, CC(=O)OCOC(=[OH+])Cc1ccccc1, 864.3
H: CC(=O)OCOC(C)=O, CC(=O)OCOC(C)=[OH+], 856.1
carboxy: CC(=O)OCOC(=O)CC(=O)O, CC(=O)OCOC(=[OH+])CC(=O)O, 850.3
hydroxy: CC(=O)OCOC(=O)CO, CC(=O)OCOC(=[OH+])CO, 837.9
mercapto: CC(=O)OCOC(=O)CS, CC(=O)OCOC(=[OH+])CS, 852.2
methylthio: CSCC(=O)OCOC(C)=O, CSCC(=[OH+])OCOC(C)=O, 861.5
methyl: CCC(=O)OCOC(C)=O, CCC(=[OH+])OCOC(C)=O, 859.3
isopropyl: CC(=O)OCOC(=O)CC(C)C, CC(=O)OCOC(=[OH+])CC(C)C, 868.7
hydroxymethyl: CC(=O)OCOC(=O)CCO, CC(=O)OCOC(=[OH+])CCO, 872.1
phosphono: CC(=O)OCOC(=O)CP(=O)(O)O, CC(=O)OCOC(=[OH+])CP(=O)(O)O, 849.7
formyl: CC(=O)OCOC(=O)CC=O, CC(=O)OCOC(=[OH+])CC=O, 851.1